Calculated effects of one substituent (isolated molecules, 298.15 K, machine-learned potential, ±2 kJ/mol):

Bond dissociation enthalpy

substituent: molecule, product, bond dissociation enthalpy (kJ/mol)
- tert-butyl: CC(C)(C)COC(=O)COP(=O)(O)O, CC(C)(C)CO[C]=O + [CH2]OP(=O)(O)O, 397
- isopropyl: CC(C)COC(=O)COP(=O)(O)O, CC(C)CO[C]=O + [CH2]OP(=O)(O)O, 399
- cyclopropyl: O=C(COP(=O)(O)O)OCC1CC1, O=[C]OCC1CC1 + [CH2]OP(=O)(O)O, 399
- H: COC(=O)COP(=O)(O)O, CO[C]=O + [CH2]OP(=O)(O)O, 399
- trifluoromethyl: O=C(COP(=O)(O)O)OCC(F)(F)F, O=[C]OCC(F)(F)F + [CH2]OP(=O)(O)O, 400
- methylthio: CSCOC(=O)COP(=O)(O)O, CSCO[C]=O + [CH2]OP(=O)(O)O, 401
- methoxycarbonyl: COC(=O)COC(=O)COP(=O)(O)O, COC(=O)CO[C]=O + [CH2]OP(=O)(O)O, 408

substituent: molecule, product, bond dissociation enthalpy (kJ/mol)
- carbamoyl: CC(C)(C)c1cccc(S(=O)(=O)NCC(N)=O)c1, CC(C)(C)c1cccc([S](=O)=O)c1 + [NH]CC(N)=O, 304
- methylthio: CSCNS(=O)(=O)c1cccc(C(C)(C)C)c1, CSC[NH] + CC(C)(C)c1cccc([S](=O)=O)c1, 310
- methoxy: COCNS(=O)(=O)c1cccc(C(C)(C)C)c1, COC[NH] + CC(C)(C)c1cccc([S](=O)=O)c1, 311
- ethyl: CCCNS(=O)(=O)c1cccc(C(C)(C)C)c1, CCC[NH] + CC(C)(C)c1cccc([S](=O)=O)c1, 311
- formyl: CC(C)(C)c1cccc(S(=O)(=O)NCC=O)c1, CC(C)(C)c1cccc([S](=O)=O)c1 + [NH]CC=O, 311
- isopropyl: CC(C)CNS(=O)(=O)c1cccc(C(C)(C)C)c1, CC(C)C[NH] + CC(C)(C)c1cccc([S](=O)=O)c1, 311
- ethynyl: C#CCNS(=O)(=O)c1cccc(C(C)(C)C)c1, C#CC[NH] + CC(C)(C)c1cccc([S](=O)=O)c1, 311
- vinyl: C=CCNS(=O)(=O)c1cccc(C(C)(C)C)c1, C=CC[NH] + CC(C)(C)c1cccc([S](=O)=O)c1, 312

Proton affinity

substituent: molecule, product, proton affinity (kJ/mol)
- trifluoromethyl: FC(F)(F)CSCCl, FC(F)(F)C[SH+]CCl, 752
- chloro: ClCSCCl, ClC[SH+]CCl, 763
- methylsulfonyl: CS(=O)(=O)CSCCl, CS(=O)(=O)C[SH+]CCl, 776
- acetoxy: CC(=O)OCSCCl, CC(=O)OC[SH+]CCl, 794
- acetyl: CC(=O)CSCCl, CC(=O)C[SH+]CCl, 811
- phenyl: ClCSCc1ccccc1, ClC[SH+]Cc1ccccc1, 819
- isopropyl: CC(C)CSCCl, CC(C)C[SH+]CCl, 820
- tert-butyl: CC(C)(C)CSCCl, CC(C)(C)C[SH+]CCl, 824